**Conformers, calculated (gas phase, atoms numbered as in the SMILES, hydrogens last, ±0.4 kJ/mol)**

CC#CCC(=O)/C=C(\O)C1CCC1

| conformer | shape | ΔE (kJ/mol) |
| --- | --- | --- |
| 1 | C3-C4-C5-O6 172°; C4-C5-C7-C8 -179°; C7-C8-O9-H20 0°; C7-C8-C10-C11 127°; hydrogen bond O9-H···O6 1.63 Å | 0.0 |
| 2 | C3-C4-C5-O6 170°; C4-C5-C7-C8 -178°; C7-C8-O9-H20 0°; C7-C8-C10-C11 118°; hydrogen bond O9-H···O6 1.64 Å | 2.2 |
| 3 | C3-C4-C5-O6 -175°; C4-C5-C7-C8 179°; C7-C8-O9-H20 0°; C7-C8-C10-C11 -10°; hydrogen bond O9-H···O6 1.64 Å | 2.3 |
| 4 | C3-C4-C5-O6 166°; C4-C5-C7-C8 -179°; C7-C8-O9-H20 0°; C7-C8-C10-C11 -118°; hydrogen bond O9-H···O6 1.64 Å | 2.3 |
| 5 | C3-C4-C5-O6 -7°; C4-C5-C7-C8 180°; C7-C8-O9-H20 0°; C7-C8-C10-C11 -128°; hydrogen bond O9-H···O6 1.66 Å | 5.4 |

CC#CCC(=O)/C=C(/O)[C@@H]1CO1

| conformer | shape | ΔE (kJ/mol) |
| --- | --- | --- |
| 1 | C3-C4-C5-O6 131°; C4-C5-C7-C8 -172°; C7-C8-O9-H19 -174°; C7-C8-C10-C11 -120°; hydrogen bond O9-H···O12 1.92 Å | 0.0 |
| 2 | C3-C4-C5-O6 -136°; C4-C5-C7-C8 -175°; C7-C8-O9-H19 -173°; C7-C8-C10-C11 -121°; hydrogen bond O9-H···O12 1.92 Å | 0.1 |
| 3 | C3-C4-C5-O6 2°; C4-C5-C7-C8 -173°; C7-C8-O9-H19 -174°; C7-C8-C10-C11 -120°; hydrogen bond O9-H···O12 1.92 Å | 4.0 |
| 4 | C3-C4-C5-O6 -125°; C4-C5-C7-C8 19°; C7-C8-O9-H19 7°; C7-C8-C10-C11 114° | 35.1 |

CC#CCC(=O)/C=C(\O)[C@@H]1CO1

| conformer | shape | ΔE (kJ/mol) |
| --- | --- | --- |
| 1 | C3-C4-C5-O6 164°; C4-C5-C7-C8 -178°; C7-C8-O9-H19 0°; C7-C8-C10-C11 63°; hydrogen bond O9-H···O6 1.64 Å | 0.0 |
| 2 | C3-C4-C5-O6 164°; C4-C5-C7-C8 -178°; C7-C8-O9-H19 0°; C7-C8-C10-C11 62°; hydrogen bond O9-H···O6 1.64 Å | 0.1 |
| 3 | C3-C4-C5-O6 152°; C4-C5-C7-C8 -178°; C7-C8-O9-H19 0°; C7-C8-C10-C11 61°; hydrogen bond O9-H···O6 1.65 Å | 0.2 |
| 4 | C3-C4-C5-O6 162°; C4-C5-C7-C8 -178°; C7-C8-O9-H19 0°; C7-C8-C10-C11 -153°; hydrogen bond O9-H···O6 1.65 Å | 3.2 |
| 5 | C3-C4-C5-O6 149°; C4-C5-C7-C8 -177°; C7-C8-O9-H19 0°; C7-C8-C10-C11 -155°; hydrogen bond O9-H···O6 1.66 Å | 3.3 |

CC#CCC(=O)/C=C(/O)CF

| conformer | shape | ΔE (kJ/mol) |
| --- | --- | --- |
| 1 | C3-C4-C5-O6 142°; C4-C5-C7-C8 -177°; C7-C8-O9-H18 -180°; C7-C8-C10-F11 -180° | 0.0 |
| 2 | C3-C4-C5-O6 -144°; C4-C5-C7-C8 178°; C7-C8-O9-H18 -180°; C7-C8-C10-F11 180° | 0.0 |
| 3 | C3-C4-C5-O6 141°; C4-C5-C7-C8 -178°; C7-C8-O9-H18 180°; C7-C8-C10-F11 -179° | 0.1 |
| 4 | C3-C4-C5-O6 138°; C4-C5-C7-C8 -178°; C7-C8-O9-H18 179°; C7-C8-C10-F11 -179° | 0.2 |
| 5 | C3-C4-C5-O6 0°; C4-C5-C7-C8 180°; C7-C8-O9-H18 180°; C7-C8-C10-F11 -180° | 4.2 |